Reaction thermochemistry, calculated (isolated molecules, 298.15 K, ±0.03 eV):

reaction: type; heat of reaction (eV); Gibbs energy of reaction (eV)
NCC(N)C(=O)NCF + chlorine (ClCl) ⇌ NCC(N)(Cl)C(=O)NCF + hydrogen chloride (Cl): chlorination of a saturated carbon; -1.482; -1.422
NCC(N)C(=O)NCF + water (O) ⇌ NCC(N)C(=O)O + NCF: hydrolysis of the C(=O)-N bond; 0.102; 0.065
NCC(N)C(=O)NCF + chlorine (ClCl) ⇌ NC(Cl)C(N)C(=O)NCF + hydrogen chloride (Cl): chlorination of a saturated carbon; -1.531; -1.478
NCC(N)C(=O)NCF + methane (C) ⇌ CC(=O)NCF + NCCN: exchange of groups with methane; 0.371; 0.230
C#CCC1CCC(S)C1 + methane (C) ⇌ acetylene (C#C) + CCC1CCC(S)C1: exchange of groups with methane; 0.342; 0.318
C#CCC1CCC(S)C1 + chlorine (ClCl) ⇌ C#CCC1(Cl)CCC(S)C1 + hydrogen chloride (Cl): chlorination of a saturated carbon; -1.418; -1.391
C#CCC1CCC(S)C1 + methane (C) ⇌ propyne (C#CC) + CC1CCC(S)C1: exchange of groups with methane; 0.118; 0.052
C#CCC1CCC(S)C1 + hydrogen ([H][H]) ⇌ C=CCC1CCC(S)C1: hydrogenation of the C#C bond to C=C; -1.708; -1.354
CC(CCN)C(C)(C)C + chlorine (ClCl) ⇌ CC(CCN)C(C)(C)CCl + hydrogen chloride (Cl): chlorination of a saturated carbon; -1.289; -1.242
CC(CCN)C(C)(C)C + methane (C) ⇌ neopentane (CC(C)(C)C) + CCCCN: exchange of groups with methane; -0.007; -0.062
CC(CCN)C(C)(C)C + chlorine (ClCl) ⇌ CC(C)(C)C(CCl)CCN + hydrogen chloride (Cl): chlorination of a saturated carbon; -1.229; -1.201
CC(CCN)C(C)(C)C + methane (C) ⇌ isobutane (CC(C)C) + CC(C)CCN: exchange of groups with methane; 0.060; -0.033
CN=C(CCCl)OC + chlorine (ClCl) ⇌ CN=C(CCCl)OCCl + hydrogen chloride (Cl): chlorination of a saturated carbon; -1.222; -1.208
CN=C(CCCl)OC + methane (C) ⇌ CCC(=NC)OC + chloromethane (CCl): exchange of groups with methane; 0.191; 0.118
CN=C(CCCl)OC ⇌ C=CC(=NC)OC + hydrogen chloride (Cl): loss of hydrogen chloride; 0.606; 0.148
CN=C(CCCl)OC + methane (C) ⇌ CCCCl + CN=COC: exchange of groups with methane; 0.232; 0.157